# Calculated bond dissociation enthalpies (gas phase, 298.15 K, ±1.9 kJ/mol)

## CC(=O)C1CCC1N

{"bond": "C-C", "radicals_formed": "[CH3] (methyl radical) + NC1CCC1[C]=O", "bond_dissociation_enthalpy_kj_per_mol": 354.9}
{"bond": "C-C", "radicals_formed": "C[C]=O (acetyl radical) + NC1[CH]CC1", "bond_dissociation_enthalpy_kj_per_mol": 361.0}
{"bond": "C-N", "radicals_formed": "CC(=O)C1[CH]CC1 + [NH2] (amino radical)", "bond_dissociation_enthalpy_kj_per_mol": 374.5}
{"bond": "C-H", "radicals_formed": "CC(=O)[C]1CCC1N + [H] (hydrogen atom)", "bond_dissociation_enthalpy_kj_per_mol": 386.6}
{"bond": "C-H", "radicals_formed": "CC(=O)C1CC[C]1N + [H] (hydrogen atom)", "bond_dissociation_enthalpy_kj_per_mol": 394.0}
{"bond": "C-H", "radicals_formed": "[CH2]C(=O)C1CCC1N + [H] (hydrogen atom)", "bond_dissociation_enthalpy_kj_per_mol": 402.9}
{"bond": "N-H", "radicals_formed": "CC(=O)C1CCC1[NH] + [H] (hydrogen atom)", "bond_dissociation_enthalpy_kj_per_mol": 418.7}
{"bond": "C-H", "radicals_formed": "CC(=O)C1C[CH]C1N + [H] (hydrogen atom)", "bond_dissociation_enthalpy_kj_per_mol": 421.9}
{"bond": "C-H", "radicals_formed": "CC(=O)C1[CH]CC1N + [H] (hydrogen atom)", "bond_dissociation_enthalpy_kj_per_mol": 426.7}

## CC(=O)CC1CCC1 ((2-oxopropyl)cyclobutane)

{"bond": "C-C", "radicals_formed": "C[C]=O (acetyl radical) + [CH2]C1CCC1", "bond_dissociation_enthalpy_kj_per_mol": 346.5}
{"bond": "C-C", "radicals_formed": "[CH3] (methyl radical) + O=[C]CC1CCC1", "bond_dissociation_enthalpy_kj_per_mol": 352.4}
{"bond": "C-C", "radicals_formed": "[CH2]C(C)=O + [CH]1CCC1", "bond_dissociation_enthalpy_kj_per_mol": 355.6}
{"bond": "C-H", "radicals_formed": "CC(=O)[CH]C1CCC1 + [H] (hydrogen atom)", "bond_dissociation_enthalpy_kj_per_mol": 382.1}
{"bond": "C-H", "radicals_formed": "[CH2]C(=O)CC1CCC1 + [H] (hydrogen atom)", "bond_dissociation_enthalpy_kj_per_mol": 403.0}
{"bond": "C-H", "radicals_formed": "CC(=O)C[C]1CCC1 + [H] (hydrogen atom)", "bond_dissociation_enthalpy_kj_per_mol": 411.7}
{"bond": "C-H", "radicals_formed": "CC(=O)CC1C[CH]C1 + [H] (hydrogen atom)", "bond_dissociation_enthalpy_kj_per_mol": 418.4}
{"bond": "C-H", "radicals_formed": "CC(=O)CC1[CH]CC1 + [H] (hydrogen atom)", "bond_dissociation_enthalpy_kj_per_mol": 419.5}

## CC(=O)NC1CCC1 (acetamidocyclobutane)

{"bond": "C-C", "radicals_formed": "[CH3] (methyl radical) + O=[C]NC1CCC1", "bond_dissociation_enthalpy_kj_per_mol": 367.9}
{"bond": "C-H", "radicals_formed": "CC(=O)N[C]1CCC1 + [H] (hydrogen atom)", "bond_dissociation_enthalpy_kj_per_mol": 397.6}
{"bond": "C-N", "radicals_formed": "C[C]=O (acetyl radical) + [NH]C1CCC1", "bond_dissociation_enthalpy_kj_per_mol": 400.3}
{"bond": "C-N", "radicals_formed": "CC([NH])=O + [CH]1CCC1", "bond_dissociation_enthalpy_kj_per_mol": 409.8}
{"bond": "C-H", "radicals_formed": "[CH2]C(=O)NC1CCC1 + [H] (hydrogen atom)", "bond_dissociation_enthalpy_kj_per_mol": 411.8}
{"bond": "C-H", "radicals_formed": "CC(=O)NC1[CH]CC1 + [H] (hydrogen atom)", "bond_dissociation_enthalpy_kj_per_mol": 421.2}
{"bond": "C-H", "radicals_formed": "CC(=O)NC1C[CH]C1 + [H] (hydrogen atom)", "bond_dissociation_enthalpy_kj_per_mol": 421.9}
{"bond": "N-H", "radicals_formed": "CC(=O)[N]C1CCC1 + [H] (hydrogen atom)", "bond_dissociation_enthalpy_kj_per_mol": 445.5}

## CC(=O)NC1CCC1F

{"bond": "C-C", "radicals_formed": "[CH3] (methyl radical) + O=[C]NC1CCC1F", "bond_dissociation_enthalpy_kj_per_mol": 369.4}
{"bond": "C-H", "radicals_formed": "CC(=O)N[C]1CCC1F + [H] (hydrogen atom)", "bond_dissociation_enthalpy_kj_per_mol": 397.6}
{"bond": "C-N", "radicals_formed": "C[C]=O (acetyl radical) + [NH]C1CCC1F", "bond_dissociation_enthalpy_kj_per_mol": 400.8}
{"bond": "C-N", "radicals_formed": "CC([NH])=O + FC1[CH]CC1", "bond_dissociation_enthalpy_kj_per_mol": 412.7}
{"bond": "C-H", "radicals_formed": "[CH2]C(=O)NC1CCC1F + [H] (hydrogen atom)", "bond_dissociation_enthalpy_kj_per_mol": 415.7}
{"bond": "C-H", "radicals_formed": "CC(=O)NC1CC[C]1F + [H] (hydrogen atom)", "bond_dissociation_enthalpy_kj_per_mol": 419.8}
{"bond": "C-H", "radicals_formed": "CC(=O)NC1C[CH]C1F + [H] (hydrogen atom)", "bond_dissociation_enthalpy_kj_per_mol": 425.3}
{"bond": "C-H", "radicals_formed": "CC(=O)NC1[CH]CC1F + [H] (hydrogen atom)", "bond_dissociation_enthalpy_kj_per_mol": 425.7}
{"bond": "N-H", "radicals_formed": "CC(=O)[N]C1CCC1F + [H] (hydrogen atom)", "bond_dissociation_enthalpy_kj_per_mol": 446.7}
{"bond": "C-F", "radicals_formed": "CC(=O)NC1[CH]CC1 + [F] (fluorine atom)", "bond_dissociation_enthalpy_kj_per_mol": 488.2}

## CC(C)(C)C1CCC1 (tert-butylcyclobutane)

{"bond": "C-C", "radicals_formed": "[CH3] (methyl radical) + C[C](C)C1CCC1", "bond_dissociation_enthalpy_kj_per_mol": 362.0}
{"bond": "C-C", "radicals_formed": "C[C](C)C (tert-butyl radical) + [CH]1CCC1", "bond_dissociation_enthalpy_kj_per_mol": 364.6}
{"bond": "C-H", "radicals_formed": "CC(C)(C)[C]1CCC1 + [H] (hydrogen atom)", "bond_dissociation_enthalpy_kj_per_mol": 409.3}
{"bond": "C-H", "radicals_formed": "CC(C)(C)C1[CH]CC1 + [H] (hydrogen atom)", "bond_dissociation_enthalpy_kj_per_mol": 417.0}
{"bond": "C-H", "radicals_formed": "CC(C)(C)C1C[CH]C1 + [H] (hydrogen atom)", "bond_dissociation_enthalpy_kj_per_mol": 418.1}
{"bond": "C-H", "radicals_formed": "[CH2]C(C)(C)C1CCC1 + [H] (hydrogen atom)", "bond_dissociation_enthalpy_kj_per_mol": 425.4}

## CC(C)C1CCC1 (isopropylcyclobutane)

{"bond": "C-C", "radicals_formed": "[CH3] (methyl radical) + C[CH]C1CCC1", "bond_dissociation_enthalpy_kj_per_mol": 370.0}
{"bond": "C-C", "radicals_formed": "C[CH]C (isopropyl radical) + [CH]1CCC1", "bond_dissociation_enthalpy_kj_per_mol": 373.5}
{"bond": "C-H", "radicals_formed": "C[C](C)C1CCC1 + [H] (hydrogen atom)", "bond_dissociation_enthalpy_kj_per_mol": 406.6}
{"bond": "C-H", "radicals_formed": "CC(C)[C]1CCC1 + [H] (hydrogen atom)", "bond_dissociation_enthalpy_kj_per_mol": 413.5}
{"bond": "C-H", "radicals_formed": "CC(C)C1C[CH]C1 + [H] (hydrogen atom)", "bond_dissociation_enthalpy_kj_per_mol": 418.5}
{"bond": "C-H", "radicals_formed": "CC(C)C1[CH]CC1 + [H] (hydrogen atom)", "bond_dissociation_enthalpy_kj_per_mol": 419.9}
{"bond": "C-H", "radicals_formed": "[CH2]C(C)C1CCC1 + [H] (hydrogen atom)", "bond_dissociation_enthalpy_kj_per_mol": 425.7}

## CC(C)C1CCC1C#N

{"bond": "C-C", "radicals_formed": "[CH3] (methyl radical) + C[CH]C1CCC1C#N", "bond_dissociation_enthalpy_kj_per_mol": 370.0}
{"bond": "C-C", "radicals_formed": "C[CH]C (isopropyl radical) + N#CC1[CH]CC1", "bond_dissociation_enthalpy_kj_per_mol": 383.5}
{"bond": "C-H", "radicals_formed": "CC(C)C1CC[C]1C#N + [H] (hydrogen atom)", "bond_dissociation_enthalpy_kj_per_mol": 390.9}
{"bond": "C-H", "radicals_formed": "C[C](C)C1CCC1C#N + [H] (hydrogen atom)", "bond_dissociation_enthalpy_kj_per_mol": 406.8}
{"bond": "C-H", "radicals_formed": "CC(C)[C]1CCC1C#N + [H] (hydrogen atom)", "bond_dissociation_enthalpy_kj_per_mol": 419.7}
{"bond": "C-H", "radicals_formed": "CC(C)C1[CH]CC1C#N + [H] (hydrogen atom)", "bond_dissociation_enthalpy_kj_per_mol": 422.7}
{"bond": "C-H", "radicals_formed": "CC(C)C1C[CH]C1C#N + [H] (hydrogen atom)", "bond_dissociation_enthalpy_kj_per_mol": 425.4}
{"bond": "C-H", "radicals_formed": "[CH2]C(C)C1CCC1C#N + [H] (hydrogen atom)", "bond_dissociation_enthalpy_kj_per_mol": 427.8}
{"bond": "C-C", "radicals_formed": "CC(C)C1[CH]CC1 + [C]#N", "bond_dissociation_enthalpy_kj_per_mol": 515.3}

## CC(C)C1CCC1CN

{"bond": "C-C", "radicals_formed": "CC(C)C1[CH]CC1 + [CH2]N", "bond_dissociation_enthalpy_kj_per_mol": 349.7}
{"bond": "C-N", "radicals_formed": "[CH2]C1CCC1C(C)C + [NH2] (amino radical)", "bond_dissociation_enthalpy_kj_per_mol": 352.9}
{"bond": "C-C", "radicals_formed": "[CH3] (methyl radical) + C[CH]C1CCC1CN", "bond_dissociation_enthalpy_kj_per_mol": 369.9}
{"bond": "C-C", "radicals_formed": "C[CH]C (isopropyl radical) + NCC1[CH]CC1", "bond_dissociation_enthalpy_kj_per_mol": 374.5}
{"bond": "C-H", "radicals_formed": "CC(C)C1CCC1[CH]N + [H] (hydrogen atom)", "bond_dissociation_enthalpy_kj_per_mol": 381.3}
{"bond": "C-H", "radicals_formed": "C[C](C)C1CCC1CN + [H] (hydrogen atom)", "bond_dissociation_enthalpy_kj_per_mol": 405.2}
{"bond": "C-H", "radicals_formed": "CC(C)[C]1CCC1CN + [H] (hydrogen atom)", "bond_dissociation_enthalpy_kj_per_mol": 413.5}
{"bond": "C-H", "radicals_formed": "CC(C)C1CC[C]1CN + [H] (hydrogen atom)", "bond_dissociation_enthalpy_kj_per_mol": 416.6}
{"bond": "C-H", "radicals_formed": "CC(C)C1[CH]CC1CN + [H] (hydrogen atom)", "bond_dissociation_enthalpy_kj_per_mol": 418.9}
{"bond": "C-H", "radicals_formed": "CC(C)C1C[CH]C1CN + [H] (hydrogen atom)", "bond_dissociation_enthalpy_kj_per_mol": 418.9}
{"bond": "N-H", "radicals_formed": "CC(C)C1CCC1C[NH] + [H] (hydrogen atom)", "bond_dissociation_enthalpy_kj_per_mol": 419.1}
{"bond": "C-H", "radicals_formed": "[CH2]C(C)C1CCC1CN + [H] (hydrogen atom)", "bond_dissociation_enthalpy_kj_per_mol": 426.7}